Effects of one substituent, calculated (gas phase, 298.15 K, machine-learned potential, ±0.02 eV)

**Addition of water to the C≡N bond with O**

{"substituent": "formyl", "molecule": "N#CC(N)(C=O)CCF", "product": "NC(=O)C(N)(C=O)CCF", "reaction_enthalpy_ev": -1.106}
{"substituent": "methoxy", "molecule": "COC(N)(C#N)CCF", "product": "COC(N)(CCF)C(N)=O", "reaction_enthalpy_ev": -1.002}
{"substituent": "difluoromethyl", "molecule": "N#CC(N)(CCF)C(F)F", "product": "NC(=O)C(N)(CCF)C(F)F", "reaction_enthalpy_ev": -0.988}
{"substituent": "hydroxymethyl", "molecule": "N#CC(N)(CO)CCF", "product": "NC(=O)C(N)(CO)CCF", "reaction_enthalpy_ev": -0.945}
{"substituent": "isopropyl", "molecule": "CC(C)C(N)(C#N)CCF", "product": "CC(C)C(N)(CCF)C(N)=O", "reaction_enthalpy_ev": -0.915}

**Bond dissociation enthalpy**

{"substituent": "acetyl", "molecule": "CC(=O)N1CCN(O)CC1", "product": "CC(=O)N1C[CH]N(O)CC1 + [H]", "bond_dissociation_enthalpy_ev": 4.171}
{"substituent": "hydroxy", "molecule": "ON1CCN(O)CC1", "product": "ON1[CH]CN(O)CC1 + [H]", "bond_dissociation_enthalpy_ev": 4.173}
{"substituent": "isopropyl", "molecule": "CC(C)N1CCN(O)CC1", "product": "CC(C)N1C[CH]N(O)CC1 + [H]", "bond_dissociation_enthalpy_ev": 4.183}
{"substituent": "nitro", "molecule": "O=[N+]([O-])N1CCN(O)CC1", "product": "O=[N+]([O-])N1C[CH]N(O)CC1 + [H]", "bond_dissociation_enthalpy_ev": 4.186}
{"substituent": "cyano", "molecule": "N#CN1CCN(O)CC1", "product": "N#CN1C[CH]N(O)CC1 + [H]", "bond_dissociation_enthalpy_ev": 4.192}

**Deprotonation enthalpy**

{"substituent": "nitro", "molecule": "CC(C)N1CCC([N+](=O)[O-])C1", "product": "CC(C)N1CC[C-]([N+](=O)[O-])C1", "deprotonation_enthalpy_ev": 15.309}
{"substituent": "acetyl", "molecule": "CC(=O)C1CCN(C(C)C)C1", "product": "CC(=O)[C-]1CCN(C(C)C)C1", "deprotonation_enthalpy_ev": 15.831}
{"substituent": "methoxycarbonyl", "molecule": "COC(=O)C1CCN(C(C)C)C1", "product": "COC(=O)[C-]1CCN(C(C)C)C1", "deprotonation_enthalpy_ev": 16.018}
{"substituent": "cyano", "molecule": "CC(C)N1CCC(C#N)C1", "product": "CC(C)N1CC[C-](C#N)C1", "deprotonation_enthalpy_ev": 16.197}
{"substituent": "carbamoyl", "molecule": "CC(C)N1CCC(C(N)=O)C1", "product": "CC(C)N1CC[C-](C(N)=O)C1", "deprotonation_enthalpy_ev": 16.245}